Bond strengths (computed, isolated molecules, 298.15 K, from a machine-learned potential, ±1.8 kJ/mol)

**CO[SiH2]Br**

| bond | radicals formed | bond dissociation enthalpy (kJ/mol) |
| --- | --- | --- |
| C-O | methyl radical, [CH3] + [O][SiH2]Br | 401.1 |
| O-Si | methoxy radical, C[O] + [SiH2]Br | 485.4 |
| Br-Si | CO[SiH2] + bromine atom, [Br] | 413.2 |
| C-H | [CH2]O[SiH2]Br + hydrogen atom, [H] | 409.5 |
| Si-H | CO[SiH]Br + hydrogen atom, [H] | 385.5 |

**CO[SiH2]C(=O)O**

| bond | radicals formed | bond dissociation enthalpy (kJ/mol) |
| --- | --- | --- |
| C-O | methyl radical, [CH3] + [O][SiH2]C(=O)O | 402.2 |
| O-Si | methoxy radical, C[O] + O=C(O)[SiH2] | 474.9 |
| C-Si | CO[SiH2] + O=[C]O | 354.4 |
| C-O | CO[SiH2][C]=O + hydroxyl radical, [OH] | 426.2 |
| C-H | [CH2]O[SiH2]C(=O)O + hydrogen atom, [H] | 409.4 |
| Si-H | CO[SiH]C(=O)O + hydrogen atom, [H] | 384.2 |
| O-H | CO[SiH2]C([O])=O + hydrogen atom, [H] | 379.2 |

**CO[SiH2]C(C)=O**

| bond | radicals formed | bond dissociation enthalpy (kJ/mol) |
| --- | --- | --- |
| C-O | methyl radical, [CH3] + CC(=O)[SiH2][O] | 358.5 |
| O-Si | methoxy radical, C[O] + CC(=O)[SiH2] | 466.4 |
| C-Si | CO[SiH2] + acetyl radical, C[C]=O | 306.5 |
| C-C | CO[SiH2][C]=O + methyl radical, [CH3] | 313.2 |
| C-H | [CH2]O[SiH2]C(C)=O + hydrogen atom, [H] | 406.3 |
| Si-H | CO[SiH]C(C)=O + hydrogen atom, [H] | 377.0 |
| C-H | [CH2]C(=O)[SiH2]OC + hydrogen atom, [H] | 394.6 |

**CO[SiH2]C(C)C**

| bond | radicals formed | bond dissociation enthalpy (kJ/mol) |
| --- | --- | --- |
| C-O | methyl radical, [CH3] + CC(C)[SiH2][O] | 391.7 |
| O-Si | methoxy radical, C[O] + CC(C)[SiH2] | 480.7 |
| C-Si | CO[SiH2] + isopropyl radical, C[CH]C | 356.6 |
| C-C | C[CH][SiH2]OC + methyl radical, [CH3] | 353.4 |
| C-H | [CH2]O[SiH2]C(C)C + hydrogen atom, [H] | 404.1 |
| Si-H | CO[SiH]C(C)C + hydrogen atom, [H] | 390.8 |
| C-H | CO[SiH2][C](C)C + hydrogen atom, [H] | 391.8 |
| C-H | [CH2]C(C)[SiH2]OC + hydrogen atom, [H] | 413.2 |

**CO[SiH2]C(F)F**

| bond | radicals formed | bond dissociation enthalpy (kJ/mol) |
| --- | --- | --- |
| C-O | methyl radical, [CH3] + [O][SiH2]C(F)F | 400.2 |
| O-Si | methoxy radical, C[O] + FC(F)[SiH2] | 482.1 |
| C-Si | CO[SiH2] + F[CH]F | 348.8 |
| C-F | CO[SiH2][CH]F + fluorine atom, [F] | 462.6 |
| C-H | [CH2]O[SiH2]C(F)F + hydrogen atom, [H] | 409.8 |
| Si-H | CO[SiH]C(F)F + hydrogen atom, [H] | 392.9 |
| C-H | CO[SiH2][C](F)F + hydrogen atom, [H] | 387.9 |

**CO[SiH2]C(N)=O**

| bond | radicals formed | bond dissociation enthalpy (kJ/mol) |
| --- | --- | --- |
| C-O | methyl radical, [CH3] + NC(=O)[SiH2][O] | 365.0 |
| O-Si | methoxy radical, C[O] + NC(=O)[SiH2] | 478.7 |
| C-Si | CO[SiH2] + N[C]=O | 336.0 |
| C-N | CO[SiH2][C]=O + amino radical, [NH2] | 386.0 |
| C-H | [CH2]O[SiH2]C(N)=O + hydrogen atom, [H] | 406.6 |
| Si-H | CO[SiH]C(N)=O + hydrogen atom, [H] | 385.5 |
| N-H | CO[SiH2]C([NH])=O + hydrogen atom, [H] | 440.7 |

**CO[SiH2]F**

| bond | radicals formed | bond dissociation enthalpy (kJ/mol) |
| --- | --- | --- |
| C-O | methyl radical, [CH3] + [O][SiH2]F | 397.5 |
| O-Si | methoxy radical, C[O] + F[SiH2] | 510.2 |
| F-Si | CO[SiH2] + fluorine atom, [F] | 671.4 |
| C-H | [CH2]O[SiH2]F + hydrogen atom, [H] | 409.1 |
| Si-H | CO[SiH]F + hydrogen atom, [H] | 401.4 |

**CO[SiH2]N(C)C**

| bond | radicals formed | bond dissociation enthalpy (kJ/mol) |
| --- | --- | --- |
| C-O | methyl radical, [CH3] + CN(C)[SiH2][O] | 377.4 |
| O-Si | methoxy radical, C[O] + CN(C)[SiH2] | 485.5 |
| N-Si | CO[SiH2] + C[N]C | 413.6 |
| C-N | C[N][SiH2]OC + methyl radical, [CH3] | 366.8 |
| C-H | [CH2]O[SiH2]N(C)C + hydrogen atom, [H] | 403.0 |
| Si-H | CO[SiH]N(C)C + hydrogen atom, [H] | 393.2 |
| C-H | [CH2]N(C)[SiH2]OC + hydrogen atom, [H] | 384.4 |